**Geometry and vibrations (computed, gas phase, Å, at the energy minimum)**

CSCOc1[nH]nc2nnc(NN)cc12, C7H10N6OS:

Vibrational wavenumbers, cm⁻¹: 21, 58, 77, 94, 119, 139, 157, 173, 207, 251, 290, 315, 379, 390, 425, 442, 472, 537, 583, 588, 648, 668, 694, 709, 721, 733, 761, 781, 800, 842, 863, 918, 927, 983, 988, 992, 1040, 1086, 1166, 1189, 1231, 1264, 1281, 1306, 1319, 1334, 1352, 1366, 1370, 1442, 1466, 1478, 1479, 1493, 1503, 1550, 1611, 1672, 1692, 3053, 3062, 3140, 3147, 3158, 3210, 3442, 3560, 3599, 3607
Zero-point energy: 499 kJ/mol
Entropy at 298.15 K (vibrations below 60 cm^-1 counted as 60): 497.5 J/(mol K)
Rotational constants (GHz): 1.272, 0.259, 0.223

25
CSCOc1[nH]nc2nnc(NN)cc12 C7H10N6OS
C -0.61 -1.36 -1.56
C 0.01 -0.67 0.44
C 1.60 -0.34 2.13
N -0.17 -2.01 0.38
H -1.34 1.86 -4.48
H 0.41 -2.21 5.08
O 0.34 -0.01 1.57
H -1.55 3.30 -2.34
N -1.02 -0.22 -3.47
H 2.35 -0.44 1.35
N -0.54 -2.48 -0.82
N -0.98 -1.36 -2.87
C -0.33 1.05 -1.50
H 1.02 -0.55 5.01
C -0.69 0.96 -2.82
H 0.00 -2.65 1.14
H -0.41 -1.02 4.06
N -0.75 2.04 -3.68
C -0.28 -0.19 -0.83
C 0.55 -1.35 4.44
H 1.85 0.50 2.78
N -0.95 3.33 -3.16
H -0.05 3.70 -2.87
H -0.08 1.98 -1.02
S 1.62 -1.86 3.08

CS(=O)(=O)c1ccc2nc(Cl)[nH]c2c1, C8H7ClN2O2S:

Vibrational wavenumbers, cm⁻¹: 36, 66, 124, 131, 211, 223, 239, 251, 291, 319, 368, 406, 427, 442, 447, 502, 507, 548, 627, 632, 687, 710, 769, 786, 837, 844, 897, 941, 975, 977, 980, 985, 1086, 1141, 1174, 1189, 1243, 1297, 1303, 1352, 1367, 1382, 1420, 1460, 1462, 1475, 1513, 1529, 1624, 1667, 3060, 3166, 3176, 3203, 3210, 3219, 3676
Zero-point energy: 386 kJ/mol
Entropy at 298.15 K (vibrations below 60 cm^-1 counted as 60): 457.6 J/(mol K)
Rotational constants (GHz): 1.824, 0.244, 0.226

21
CS(=O)(=O)c1ccc2nc(Cl)[nH]c2c1 C8H7ClN2O2S
H -2.13 0.59 2.35
C 1.14 0.85 -0.73
O 0.19 -0.77 3.10
C -0.25 -0.78 -1.88
N 1.21 0.91 -3.02
H -2.93 -0.78 1.52
H -1.32 -2.09 -0.55
H 2.56 2.46 -0.57
H 1.12 0.81 1.45
C 0.65 0.28 -1.92
C -2.27 -0.49 2.32
C -0.15 -0.65 0.53
H -2.64 -0.85 3.28
C 1.99 1.81 -2.50
H -0.61 -1.23 -2.80
S -0.70 -1.27 2.09
Cl 2.96 2.90 -3.38
C -0.64 -1.25 -0.64
O -0.93 -2.68 1.96
C 0.75 0.40 0.53
N 2.00 1.84 -1.14

C[C@H]1C[C@@](F)([C@H](C)c2cc(CN)cnc2O)CCS1, C14H21FN2OS:

Vibrational wavenumbers, cm⁻¹: 24, 34, 43, 63, 87, 112, 127, 156, 174, 194, 215, 230, 236, 242, 262, 266, 294, 307, 344, 364, 380, 396, 414, 422, 462, 468, 499, 506, 543, 568, 605, 621, 671, 687, 717, 722, 757, 803, 807, 846, 852, 915, 928, 933, 940, 953, 966, 991, 1002, 1011, 1044, 1058, 1064, 1074, 1094, 1111, 1134, 1148, 1161, 1171, 1176, 1200, 1226, 1239, 1262, 1275, 1290, 1302, 1312, 1322, 1331, 1336, 1358, 1372, 1382, 1387, 1409, 1414, 1415, 1427, 1461, 1467, 1472, 1475, 1498, 1506, 1506, 1509, 1517, 1520, 1651, 1651, 1661, 2992, 3032, 3035, 3046, 3050, 3053, 3056, 3059, 3076, 3090, 3100, 3111, 3117, 3122, 3126, 3134, 3166, 3202, 3500, 3591, 3783
Zero-point energy: 891 kJ/mol
Entropy at 298.15 K (vibrations below 60 cm^-1 counted as 60): 588.5 J/(mol K)
Rotational constants (GHz): 0.605, 0.195, 0.184

40
C[C@H]1C[C@@](F)([C@H](C)c2cc(CN)cnc2O)CCS1 C14H21FN2OS
C -3.50 -0.39 0.83
H 2.69 1.49 2.74
C -0.56 -0.72 1.54
H 4.98 -0.45 -0.19
C 1.37 0.80 -0.03
H 4.67 -1.29 -2.35
C -0.45 2.16 -1.08
C -1.49 -1.90 1.83
H -1.36 2.71 -0.89
H -1.56 -2.55 0.96
C -1.03 0.16 0.40
H -5.64 -0.54 1.15
C 3.96 -0.10 -0.18
H 3.06 -2.42 -3.81
H 1.16 0.03 -2.02
N 2.73 -1.99 -2.96
H -1.10 -2.49 2.66
H 3.71 -0.20 -3.33
H -4.90 0.90 1.85
C 3.14 -0.28 -1.28
C 3.65 -0.94 -2.53
C -4.88 0.22 1.00
C 2.31 0.92 1.01
H -5.15 0.79 0.10
N 3.55 0.49 0.96
H -2.74 1.24 -0.30
C -2.45 0.68 0.60
H 0.34 2.88 -1.30
C -0.04 1.31 0.12
C 1.83 0.18 -1.18
F -1.06 -0.66 -0.76
H -0.07 1.93 1.02
H 0.43 -1.11 1.29
H 2.67 -2.71 -2.26
H -3.51 -1.08 -0.01
H -0.60 1.54 -1.97
H -0.46 -0.10 2.44
H -2.45 1.37 1.44
S -3.14 -1.37 2.32
O 1.91 1.50 2.17

C[C@H]1C[C@@](F)([C@@H](C)c2cc(CN)cnc2O)CCS1, C14H21FN2OS:

Vibrational wavenumbers, cm⁻¹: 24, 35, 52, 58, 91, 110, 121, 152, 172, 202, 222, 230, 233, 248, 263, 266, 294, 298, 339, 370, 377, 400, 415, 425, 441, 469, 507, 512, 538, 560, 612, 629, 670, 681, 717, 729, 753, 802, 809, 848, 850, 914, 927, 932, 938, 955, 962, 992, 1007, 1008, 1042, 1050, 1065, 1074, 1097, 1112, 1134, 1149, 1159, 1171, 1176, 1201, 1228, 1240, 1260, 1276, 1292, 1302, 1314, 1322, 1333, 1337, 1359, 1368, 1382, 1388, 1409, 1414, 1415, 1427, 1461, 1468, 1472, 1476, 1499, 1506, 1507, 1508, 1516, 1518, 1651, 1652, 1661, 2994, 3033, 3035, 3046, 3051, 3051, 3058, 3061, 3075, 3088, 3102, 3112, 3116, 3122, 3128, 3134, 3166, 3204, 3500, 3589, 3784
Zero-point energy: 891 kJ/mol
Entropy at 298.15 K (vibrations below 60 cm^-1 counted as 60): 588.9 J/(mol K)
Rotational constants (GHz): 0.570, 0.202, 0.191

40
C[C@H]1C[C@@](F)([C@@H](C)c2cc(CN)cnc2O)CCS1 C14H21FN2OS
H -2.74 0.39 2.12
N 4.29 1.88 -1.17
C 3.73 0.74 -1.90
C -0.87 -0.10 1.21
N 0.19 0.86 -3.21
H 2.00 1.06 0.18
C 1.48 1.00 -0.77
H -1.32 0.83 3.08
H -0.05 3.25 0.68
H -2.79 -3.43 -0.46
C -1.31 -1.23 0.30
H -1.88 -4.64 0.44
H -0.59 -1.31 -0.52
C -1.41 -2.59 0.97
O -1.83 1.05 -2.18
H 2.05 0.68 -4.07
F 0.42 -0.43 1.68
H -0.90 -1.54 3.62
S -2.62 -2.57 2.31
H -2.52 -1.06 4.11
H 4.02 -0.16 -1.37
C -1.82 -3.66 -0.03
C -1.75 0.05 2.44
C -0.75 1.23 0.43
H -0.95 2.66 2.07
C -1.88 -1.23 3.25
C -0.48 0.99 -2.08
H 4.10 0.65 -2.93
H 5.30 1.78 -1.10
H -1.76 1.47 0.11
C 1.53 0.79 -3.13
H 0.71 2.11 1.79
H -2.27 -0.97 -0.14
H -0.44 -2.85 1.40
C -0.23 2.38 1.30
H 4.11 2.74 -1.67
H -1.09 -3.71 -0.84
C 2.23 0.84 -1.94
H -2.02 0.99 -3.13
C 0.10 1.07 -0.81